**Isomers, calculated (gas phase, 298.15 K)**

**C6H10O2 (±0.18 kcal/mol)**

isomer: ΔH relative to the lowest isomer listed (kcal/mol)
- C=C(/C=C/O)COC: 3.9
- C=C(/C=C\O)COC: 0.0

**C6H14BNO4 (±0.2 kcal/mol)**

- CN[C@@H]1OC[C@@H](B(O)O)[C@@H]1OC: 6.9
- CN[C@@H]1OC[C@@H](B(O)O)[C@H]1OC: 3.3
- CN[C@@H]1OC[C@H](B(O)O)[C@@H]1OC: 0.7
- CN[C@@H]1OC[C@H](B(O)O)[C@H]1OC: 0.0

**C16H18S (±0.3 kcal/mol)**

- C(#C[C@@H]1SCC[C@H]2CCC[C@H]21)c1ccccc1: 4.1
- C(#C[C@@H]1SCC[C@@H]2CCC[C@@H]21)c1ccccc1: 1.9
- C(#C[C@@H]1SCC[C@@H]2CCC[C@H]21)c1ccccc1: 0.7
- C(#C[C@@H]1SCC[C@H]2CCC[C@@H]21)c1ccccc1: 0.0

**C7H10O4 (±0.5 kcal/mol)**

- CC(=O)C/C=C/CC(=O)OO: 59.7
- CC#C[C@@](O)(CC(=O)O)OC: 29.2
- COCC(=C=O)CC(=O)OC: 29.0
- C=C[C@@H](OC)O/C=C/C(=O)O: 27.0
- CC(=O)OCC(=O)C[C@@H]1CO1: 22.9
- CC(=O)OCC(=C=O)CCO: 15.2
- COC(=O)[C@@H]1CO[C@H](C=O)C1: 10.9
- O=C(O)CC(=O)OCC1CC1: 0.0

**C12H21BN4O2S2 (±0.3 kcal/mol)**

- OB(O)[C@@H]1CN[C@H]2CCCC[C@@H](CSc3nnns3)[C@H]2C1: 8.4
- OB(O)[C@@H]1CN[C@@H]2CCCC[C@H](CSc3nnns3)[C@@H]2C1: 8.2
- OB(O)[C@@H]1CN[C@H]2CCCC[C@@H](CSc3nnns3)[C@@H]2C1: 4.4
- OB(O)[C@@H]1CN[C@@H]2CCCC[C@H](CSc3nnns3)[C@H]2C1: 0.0

**CHClO2 (±0.14 kcal/mol)**

- [O-]/[O+]=C/Cl: 2.7
- [O-]/[O+]=C\Cl: 0.0

**C11H15NS2 (±0.6 kcal/mol)**

- C=C[C@@H](S/C=C\c1cccs1)N(C)C: 28.6
- CSc1ccc(/C=N/C2CCCC2)s1: 0.0

**C15H22O3S2 (±0.9 kcal/mol)**

- C[C@@](COCc1ccccc1)(CS(C)(=O)=O)[C@H]1CCS1: 16.9
- CSc1cccc([C@@](C)([C@H]2CCCOC2)S(C)(=O)=O)c1: 0.0